# Bond dissociation enthalpies, computed (gas phase, 298.15 K, some bonds left out, ±2 kJ/mol)

## FC(F)(F)c1nc(S)cs1

{"bond": "S-H", "radicals_formed": "FC(F)(F)c1nc([S])cs1 + [H]", "bond_dissociation_enthalpy_kj_per_mol": 338.7}
{"bond": "C-S", "radicals_formed": "FC(F)(F)c1n[c]cs1 + [SH]", "bond_dissociation_enthalpy_kj_per_mol": 372.9}
{"bond": "C-F", "radicals_formed": "[F] + F[C](F)c1nc(S)cs1", "bond_dissociation_enthalpy_kj_per_mol": 481.3}
{"bond": "C-H", "radicals_formed": "FC(F)(F)c1nc(S)[c]s1 + [H]", "bond_dissociation_enthalpy_kj_per_mol": 500.7}

## C=Cc1cc(N)ccn1

{"bond": "N-H", "radicals_formed": "C=Cc1cc([NH])ccn1 + [H]", "bond_dissociation_enthalpy_kj_per_mol": 401.0}
{"bond": "C-N", "radicals_formed": "C=Cc1c[c]ccn1 + [NH2]", "bond_dissociation_enthalpy_kj_per_mol": 443.7}
{"bond": "C-H", "radicals_formed": "C=Cc1cc(N)c[c]n1 + [H]", "bond_dissociation_enthalpy_kj_per_mol": 446.6}
{"bond": "C-H", "radicals_formed": "C=[C]c1cc(N)ccn1 + [H]", "bond_dissociation_enthalpy_kj_per_mol": 447.4}
{"bond": "C-H", "radicals_formed": "[CH]=Cc1cc(N)ccn1 + [H]", "bond_dissociation_enthalpy_kj_per_mol": 465.9}
{"bond": "C-C", "radicals_formed": "[CH]=C + Nc1c[c]ncc1", "bond_dissociation_enthalpy_kj_per_mol": 470.5}
{"bond": "C-H", "radicals_formed": "C=Cc1[c]c(N)ccn1 + [H]", "bond_dissociation_enthalpy_kj_per_mol": 475.1}
{"bond": "C-H", "radicals_formed": "C=Cc1cc(N)[c]cn1 + [H]", "bond_dissociation_enthalpy_kj_per_mol": 478.1}

## CS(=O)(=O)COB(O)O

{"bond": "C-S", "radicals_formed": "C[S](=O)=O + [CH2]OB(O)O", "bond_dissociation_enthalpy_kj_per_mol": 284.3}
{"bond": "C-S", "radicals_formed": "[CH3] + O=[S](=O)COB(O)O", "bond_dissociation_enthalpy_kj_per_mol": 300.7}
{"bond": "C-H", "radicals_formed": "CS(=O)(=O)[CH]OB(O)O + [H]", "bond_dissociation_enthalpy_kj_per_mol": 405.8}
{"bond": "C-O", "radicals_formed": "[CH2]S(C)(=O)=O + [O]B(O)O", "bond_dissociation_enthalpy_kj_per_mol": 407.4}
{"bond": "C-H", "radicals_formed": "[CH2]S(=O)(=O)COB(O)O + [H]", "bond_dissociation_enthalpy_kj_per_mol": 439.2}
{"bond": "O-H", "radicals_formed": "CS(=O)(=O)COB([O])O + [H]", "bond_dissociation_enthalpy_kj_per_mol": 500.6}
{"bond": "B-O", "radicals_formed": "CS(=O)(=O)C[O] + O[B]O", "bond_dissociation_enthalpy_kj_per_mol": 577.4}
{"bond": "B-O", "radicals_formed": "CS(=O)(=O)CO[B]O + [OH]", "bond_dissociation_enthalpy_kj_per_mol": 628.0}

## COC(=O)C(N)C(=O)OCc1ccccc1

{"bond": "C-C", "radicals_formed": "COC(=O)[CH]N + O=[C]OCc1ccccc1", "bond_dissociation_enthalpy_kj_per_mol": 298.3}
{"bond": "C-C", "radicals_formed": "CO[C]=O + N[CH]C(=O)OCc1ccccc1", "bond_dissociation_enthalpy_kj_per_mol": 299.7}
{"bond": "C-H", "radicals_formed": "COC(=O)[C](N)C(=O)OCc1ccccc1 + [H]", "bond_dissociation_enthalpy_kj_per_mol": 316.5}
{"bond": "C-N", "radicals_formed": "COC(=O)[CH]C(=O)OCc1ccccc1 + [NH2]", "bond_dissociation_enthalpy_kj_per_mol": 343.9}
{"bond": "C-H", "radicals_formed": "COC(=O)C(N)C(=O)O[CH]c1ccccc1 + [H]", "bond_dissociation_enthalpy_kj_per_mol": 361.9}
{"bond": "C-O", "radicals_formed": "[CH3] + NC(C([O])=O)C(=O)OCc1ccccc1", "bond_dissociation_enthalpy_kj_per_mol": 368.2}
{"bond": "C-O", "radicals_formed": "COC(=O)C(N)[C]=O + [O]Cc1ccccc1", "bond_dissociation_enthalpy_kj_per_mol": 416.6}
{"bond": "C-O", "radicals_formed": "C[O] + NC([C]=O)C(=O)OCc1ccccc1", "bond_dissociation_enthalpy_kj_per_mol": 419.0}
{"bond": "C-H", "radicals_formed": "[CH2]OC(=O)C(N)C(=O)OCc1ccccc1 + [H]", "bond_dissociation_enthalpy_kj_per_mol": 419.1}
{"bond": "N-H", "radicals_formed": "COC(=O)C([NH])C(=O)OCc1ccccc1 + [H]", "bond_dissociation_enthalpy_kj_per_mol": 427.3}
{"bond": "C-C", "radicals_formed": "[CH2]OC(=O)C(N)C(=O)OC + [c]1ccccc1", "bond_dissociation_enthalpy_kj_per_mol": 429.1}
{"bond": "C-H", "radicals_formed": "COC(=O)C(N)C(=O)OCc1cc[c]cc1 + [H]", "bond_dissociation_enthalpy_kj_per_mol": 472.0}
{"bond": "C-H", "radicals_formed": "COC(=O)C(N)C(=O)OCc1c[c]ccc1 + [H]", "bond_dissociation_enthalpy_kj_per_mol": 472.5}
{"bond": "C-H", "radicals_formed": "COC(=O)C(N)C(=O)OCc1[c]cccc1 + [H]", "bond_dissociation_enthalpy_kj_per_mol": 473.7}